**Bond lengths and angles, calculated (isolated molecules, atoms numbered as in the SMILES, hydrogens last)**

O=C(OCc1ccccc1)[C@H](O)S:

| bond | length (Å) |
| --- | --- |
| O1=C2 | 1.206 |
| C2-O3 | 1.331 |
| O3-C4 | 1.453 |
| C4-C5 | 1.497 |
| C5:C6 | 1.394 |
| C6:C7 | 1.390 |
| C7:C8 | 1.391 |
| C8:C9 | 1.391 |
| C9:C10 | 1.389 |
| C2-C11 | 1.513 |
| C11-O12 | 1.385 |
| C11-S13 | 1.842 |
| C10:C5 | 1.395 |
| C4-H14 | 1.087 |
| C4-H15 | 1.086 |
| C6-H16 | 1.081 |
| C7-H17 | 1.081 |
| C8-H18 | 1.081 |
| C9-H19 | 1.081 |
| C10-H20 | 1.083 |
| C11-H21 | 1.086 |
| O12-H22 | 0.967 |
| S13-H23 | 1.339 |

| angle | value (degrees) |
| --- | --- |
| O1-C2-O3 | 125.9 |
| O1-C2-C11 | 122.2 |
| O3-C2-C11 | 111.9 |
| C2-O3-C4 | 115.9 |
| O3-C4-C5 | 110.2 |
| C4-C5-C6 | 120.7 |
| C4-C5-C10 | 119.8 |
| C6-C5-C10 | 119.4 |
| C5-C6-C7 | 120.1 |
| C6-C7-C8 | 120.1 |
| C7-C8-C9 | 120.0 |
| C8-C9-C10 | 119.9 |
| C9-C10-C5 | 120.4 |
| C2-C11-O12 | 110.4 |

C=CO[C@H](C=O)/C=C/C(C)=O:

| bond | length (Å) |
| --- | --- |
| C1=C2 | 1.333 |
| C2-O3 | 1.361 |
| O3-C4 | 1.410 |
| C4-C5 | 1.528 |
| C5=O6 | 1.202 |
| C4-C7 | 1.494 |
| C7=C8 | 1.333 |
| C8-C9 | 1.491 |
| C9-C10 | 1.504 |
| C9=O11 | 1.213 |
| C1-H12 | 1.078 |
| C1-H13 | 1.078 |
| C2-H14 | 1.080 |
| C4-H15 | 1.094 |
| C5-H16 | 1.104 |
| C7-H17 | 1.084 |
| C8-H18 | 1.081 |
| C10-H19 | 1.085 |
| C10-H20 | 1.091 |
| C10-H21 | 1.091 |

| angle | value (degrees) |
| --- | --- |
| C1-C2-O3 | 127.8 |
| C2-O3-C4 | 115.7 |
| O3-C4-C5 | 110.3 |
| O3-C4-C7 | 109.6 |
| C5-C4-C7 | 107.7 |
| C4-C5-O6 | 123.0 |
| C4-C7-C8 | 124.7 |
| C7-C8-C9 | 120.3 |
| C8-C9-C10 | 115.9 |
| C8-C9-O11 | 121.8 |
| C10-C9-O11 | 122.2 |

C#CCC(=O)O:

| bond | length (Å) |
| --- | --- |
| C1#C2 | 1.203 |
| C2-C3 | 1.455 |
| C3-C4 | 1.512 |
| C4=O5 | 1.197 |
| C4-O6 | 1.350 |
| C1-H7 | 1.061 |
| C3-H8 | 1.091 |
| C3-H9 | 1.090 |
| O6-H10 | 0.965 |

| angle | value (degrees) |
| --- | --- |
| C1-C2-C3 | 179.3 |
| C2-C3-C4 | 113.5 |
| C3-C4-O5 | 126.9 |
| C3-C4-O6 | 109.8 |
| O5-C4-O6 | 123.3 |

O=C(/C=C/CBr)CCO:

| bond | length (Å) |
| --- | --- |
| O1=C2 | 1.220 |
| C2-C3 | 1.478 |
| C3=C4 | 1.337 |
| C4-C5 | 1.482 |
| C5-Br6 | 1.954 |
| C2-C7 | 1.512 |
| C7-C8 | 1.519 |
| C8-O9 | 1.412 |
| C3-H10 | 1.083 |
| C4-H11 | 1.083 |
| C5-H12 | 1.084 |
| C5-H13 | 1.085 |
| C7-H14 | 1.093 |
| C7-H15 | 1.093 |
| C8-H16 | 1.088 |
| C8-H17 | 1.093 |
| O9-H18 | 0.962 |

| angle | value (degrees) |
| --- | --- |
| O1-C2-C3 | 119.2 |
| O1-C2-C7 | 121.2 |
| C3-C2-C7 | 119.6 |
| C2-C3-C4 | 124.2 |
| C3-C4-C5 | 123.0 |
| C4-C5-Br6 | 109.5 |
| C2-C7-C8 | 112.0 |
| C7-C8-O9 | 112.1 |

O=C(/C=C\CBr)CCO:

| bond | length (Å) |
| --- | --- |
| O1=C2 | 1.220 |
| C2-C3 | 1.482 |
| C3=C4 | 1.340 |
| C4-C5 | 1.485 |
| C5-Br6 | 1.955 |
| C2-C7 | 1.510 |
| C7-C8 | 1.517 |
| C8-O9 | 1.413 |
| C3-H10 | 1.083 |
| C4-H11 | 1.084 |
| C5-H12 | 1.080 |
| C5-H13 | 1.086 |
| C7-H14 | 1.094 |
| C7-H15 | 1.094 |
| C8-H16 | 1.088 |
| C8-H17 | 1.093 |
| O9-H18 | 0.962 |

| angle | value (degrees) |
| --- | --- |
| O1-C2-C3 | 123.1 |
| O1-C2-C7 | 121.3 |
| C3-C2-C7 | 115.6 |
| C2-C3-C4 | 126.1 |
| C3-C4-C5 | 126.7 |
| C4-C5-Br6 | 108.5 |
| C2-C7-C8 | 112.6 |
| C7-C8-O9 | 112.0 |

CN(C)[C@@H]1CC[C@H](B(O)O)CC1:

| bond | length (Å) |
| --- | --- |
| C1-N2 | 1.450 |
| N2-C3 | 1.451 |
| N2-C4 | 1.465 |
| C4-C5 | 1.524 |
| C5-C6 | 1.526 |
| C6-C7 | 1.534 |
| C7-B8 | 1.583 |
| B8-O9 | 1.363 |
| B8-O10 | 1.370 |
| C7-C11 | 1.533 |
| C11-C12 | 1.528 |
| C12-C4 | 1.533 |
| C1-H13 | 1.090 |
| C1-H14 | 1.089 |
| C1-H15 | 1.100 |
| C3-H16 | 1.087 |
| C3-H17 | 1.100 |
| C3-H18 | 1.089 |
| C4-H19 | 1.096 |
| C5-H20 | 1.093 |
| C5-H21 | 1.090 |
| C6-H22 | 1.089 |
| C6-H23 | 1.095 |
| C7-H24 | 1.098 |
| O9-H25 | 0.960 |
| O10-H26 | 0.957 |
| C11-H27 | 1.095 |
| C11-H28 | 1.094 |
| C12-H29 | 1.094 |
| C12-H30 | 1.092 |

| angle | value (degrees) |
| --- | --- |
| C1-N2-C3 | 110.0 |
| C1-N2-C4 | 112.4 |
| C3-N2-C4 | 114.5 |
| N2-C4-C5 | 111.3 |
| N2-C4-C12 | 115.4 |
| C5-C4-C12 | 110.1 |
| C4-C5-C6 | 111.2 |
| C5-C6-C7 | 111.3 |
| C6-C7-B8 | 112.5 |
| C6-C7-C11 | 109.5 |
| B8-C7-C11 | 113.8 |
| C7-B8-O9 | 119.1 |
| C7-B8-O10 | 123.9 |
| O9-B8-O10 | 117.0 |